Calculated conformers of CC(=O)CNc1cccc(N)c1 (isolated molecules, atoms numbered as in the SMILES, hydrogens last, ±0.1 kcal/mol)

conformer,shape,ΔE (kcal/mol)
1,C1-C2-C4-N5 -170°; C2-C4-N5-C6 -158°; C4-N5-C6-C7 -22°; C9-C10-N11-H22 157°,0.00
2,C1-C2-C4-N5 -170°; C2-C4-N5-C6 -158°; C4-N5-C6-C7 160°; C9-C10-N11-H22 154°,0.05
3,C1-C2-C4-N5 -28°; C2-C4-N5-C6 -78°; C4-N5-C6-C7 -165°; C9-C10-N11-H22 27°,0.88
4,C1-C2-C4-N5 30°; C2-C4-N5-C6 78°; C4-N5-C6-C7 168°; C9-C10-N11-H22 157°,0.89
5,C1-C2-C4-N5 -26°; C2-C4-N5-C6 -79°; C4-N5-C6-C7 16°; C9-C10-N11-H22 26°,1.26